**Conformers, calculated (gas phase, atoms numbered as in the SMILES, hydrogens last, ±0.004 eV)**

O=C[C@@H]1NC(=O)[C@@H]1c1ccc(Cl)cc1

conformer	shape	relative energy (eV)
1	O1-C2-C3-N4 -6°; C5-C7-C8-C9 -26°	0.000
2	O1-C2-C3-N4 -146°; C5-C7-C8-C9 -164°	0.010

O=C[C@@H]1NC(=O)[C@H]1c1ccc(Cl)cc1

conformer	shape	relative energy (eV)
1	O1-C2-C3-N4 -152°; C5-C7-C8-C9 147°	0.000
2	O1-C2-C3-N4 -4°; C5-C7-C8-C9 -131°	0.011
3	O1-C2-C3-N4 -4°; C5-C7-C8-C9 -156°	0.015
4	O1-C2-C3-N4 -5°; C5-C7-C8-C9 143°	0.023

C=Cc1nc2ccc(S(C)(=O)=O)cc2[nH]1

conformer	shape	relative energy (eV)
1	C1-C2-C3-N4 179°; C7-C8-S9-C10 83°	0.000
2	C1-C2-C3-N4 0°; C7-C8-S9-C10 81°	0.007

CC(C)(C)[C@@H]1N[C@@H]1[C@@H]1CO1

conformer	shape	relative energy (eV)
1	C1-C2-C5-N6 164°; N6-C7-C8-C9 64°	0.000
2	C1-C2-C5-N6 128°; N6-C7-C8-C9 52°	0.027
3	C1-C2-C5-N6 45°; N6-C7-C8-C9 178°	0.063

CC(C)(C)[C@@H]1N[C@H]1[C@@H]1CO1

conformer	shape	relative energy (eV)
1	C1-C2-C5-N6 42°; N6-C7-C8-C9 116°	0.000
2	C1-C2-C5-N6 -73°; N6-C7-C8-C9 -120°	0.076

CC(C)(C)[C@@H]1N[C@H]1[C@H]1CO1

conformer	shape	relative energy (eV)
1	C1-C2-C5-N6 -76°; N6-C7-C8-C9 -44°	0.000
2	C1-C2-C5-N6 43°; N6-C7-C8-C9 -163°	0.071
3	C1-C2-C5-N6 -73°; N6-C7-C8-C9 82°	0.153